Geometry, computed (isolated molecules, Å, at the energy minimum)

C1C[C@@H]2CCN[C@]2(NC[C@H]2CNSC2)CN1, C11H22N4S

38
C1C[C@@H]2CCN[C@]2(NC[C@H]2CNSC2)CN1
C 0.2988 -0.7533 -1.4538
N -1.2187 -1.9191 3.8264
H -1.7848 1.7135 -1.5092
H 0.5856 -0.4080 -3.5801
C 2.6610 0.1331 -1.6831
H -1.2396 1.0015 -3.6653
C -2.0622 -0.8031 3.3978
H 0.1003 1.1824 4.1587
H -2.4958 -0.3543 4.2915
N -0.2206 0.8206 0.4895
C 1.7843 -1.0298 -1.2433
C 0.8589 1.6925 -1.4530
H 1.9635 -1.2019 -0.1789
H -0.2823 -1.4918 -0.8999
H -0.4804 -1.7543 -3.2289
C 0.1138 0.3298 3.4842
H 2.8394 2.1108 -1.2052
C -0.1304 0.6364 -0.9481
C -1.3909 0.2222 -2.9132
C -1.1834 0.2206 2.6639
N -1.4508 0.7596 -1.5471
H 0.7859 1.7599 -2.5480
H 0.7223 0.9568 0.8357
H 3.6968 -0.0558 -1.4043
H 0.5722 2.6550 -1.0278
H -1.6791 1.1915 2.6273
N 2.2058 1.3478 -1.0124
H -2.3260 -0.2837 -3.1508
H -2.8673 -1.1776 2.7647
C -0.9111 -0.2208 1.2314
H -1.8577 -0.4034 0.7216
H 2.0756 -1.9400 -1.7717
H 0.9951 0.4019 2.8490
S 0.1857 -1.1965 4.5028
C -0.1953 -0.7555 -2.9043
H 2.6259 0.2385 -2.7777
H -0.9393 -2.4538 3.0116
H -0.3551 -1.1717 1.2498

Rotational constants (GHz): 0.881, 0.256, 0.234

C1C[C@@H]2CCN[C@@]23CCS[C@@H]3C1, C10H17NS

29
C1C[C@@H]2CCN[C@@]23CCS[C@@H]3C1
H -1.1608 -1.8249 -0.4296
H -1.5688 0.7522 -1.1200
H -1.7557 -1.5940 3.0128
C 0.4966 -1.0048 -2.2951
H 0.1459 2.8936 -0.9976
H 0.6717 2.3266 1.7808
S -0.0123 -2.4618 1.5628
H -2.2871 -0.3169 1.0751
H 1.3213 0.0714 1.7308
H -1.3836 0.8960 1.9873
C -1.3105 -0.0774 1.5006
C -0.8983 -1.1592 2.5064
C -0.1820 2.2011 -0.2236
H -0.4659 -1.3535 -2.6825
H -0.2220 -0.7638 3.2626
H 0.8947 -2.8960 -1.3113
C 0.9329 1.9034 0.8064
N 1.0366 0.4361 0.8328
C -0.5265 0.8239 -0.8019
H 1.4156 0.8350 -1.7073
H 1.8457 -1.5436 -0.6852
C -0.1854 -1.5612 -0.0093
C -0.2527 -0.0927 0.3912
H 1.8893 2.3333 0.5097
H -1.0477 2.6422 0.2686
C 0.8656 -1.8344 -1.0628
C 0.4147 0.4843 -1.9672
H 1.2299 -1.1629 -3.0870
H 0.0987 1.0479 -2.8477

Rotational constants (GHz): 1.230, 0.858, 0.609